## Reaction enthalpies from bond strengths (calculated, gas phase, 298.15 K, bond dissociation enthalpies in kJ/mol, machine-learned potential, ±3 kJ/mol)

CP(C)(=O)C1CC(c2ccccc2)CO1 + ClCl → Clc1ccccc1 + CP(C)(=O)C1CC(Cl)CO1: ΔH -84.3 kJ/mol
  broken: C-C in CP(C)(=O)C1CC(c2ccccc2)CO1 427.3, Cl-Cl in ClCl 242.0
  formed: C-Cl in Clc1ccccc1 405.4, C-Cl in CP(C)(=O)C1CC(Cl)CO1 348.2